Conformers, calculated (gas phase, atoms numbered as in the SMILES, hydrogens last, ±0.4 kJ/mol)

C#CN1C[C@@H](C)[C@H]1/C(C[C@@H](O)c1cnccn1)=N\OB(O)O

conformer	shape	relative energy (kJ/mol)
1	C5-C7-C8-C9 111°; C7-C8-C9-C10 -180°; C8-C9-C10-O11 -68°; C9-C10-O11-H34 117°; C9-C10-C12-C13 60°; hydrogen bond O11-H···N17 2.03 Å; hydrogen bond O21-H···N18 2.13 Å	0.00
2	C5-C7-C8-C9 103°; C7-C8-C9-C10 64°; C8-C9-C10-O11 50°; C9-C10-O11-H34 -154°; C9-C10-C12-C13 -107°; hydrogen bond O22-H···N18 2.15 Å	13.92
3	C5-C7-C8-C9 109°; C7-C8-C9-C10 175°; C8-C9-C10-O11 62°; C9-C10-O11-H34 -66°; C9-C10-C12-C13 -116°; hydrogen bond O11-H···N18 2.07 Å	21.74
4	C5-C7-C8-C9 110°; C7-C8-C9-C10 173°; C8-C9-C10-O11 168°; C9-C10-O11-H34 84°; C9-C10-C12-C13 101°; hydrogen bond O11-H···N17 2.17 Å	25.30

CN(C)[C@@]12CC[C@@H](C#N)[C@@H]1[C@H](N[C@H](Cl)CN)C2

conformer	shape	relative energy (kJ/mol)
1	C1-N2-C4-C5 -62°; C10-C11-N12-C13 -167°; C11-N12-C13-Cl14 -62°; N12-C13-C15-N16 -174°; C13-C15-N16-H35 -68°	0.00
2	C1-N2-C4-C5 65°; C10-C11-N12-C13 91°; C11-N12-C13-Cl14 -51°; N12-C13-C15-N16 53°; C13-C15-N16-H35 71°; hydrogen bond N12-H···N16 2.24 Å	3.05
3	C1-N2-C4-C5 -58°; C10-C11-N12-C13 -164°; C11-N12-C13-Cl14 -64°; N12-C13-C15-N16 -65°; C13-C15-N16-H35 -174°	6.89
4	C1-N2-C4-C5 -175°; C10-C11-N12-C13 89°; C11-N12-C13-Cl14 -62°; N12-C13-C15-N16 -175°; C13-C15-N16-H35 -68°	7.90
5	C1-N2-C4-C5 66°; C10-C11-N12-C13 116°; C11-N12-C13-Cl14 57°; N12-C13-C15-N16 -72°; C13-C15-N16-H35 -169°	12.45

Oc1ccc2ccc(C(F)(F)F)cc2n1

conformer	shape	relative energy (kJ/mol)
1	H16-O1-C2-C3 180°; C7-C8-C9-F10 60°	0.00
2	H16-O1-C2-C3 0°; C7-C8-C9-F10 60°	22.96